Enthalpies of isomers (calculated, isolated molecules, 298.15 K):

C5H12N2O (±0.18 kcal/mol)

isomer: ΔH relative to the lowest isomer listed (kcal/mol)
NC[C@H]1C[C@H](N)CO1: 0.0
NC[C@H]1C[C@@H](N)CO1: 0.3

C7H5FN6 (±0.2 kcal/mol)

F/C(=N/c1cncnn1)c1c[nH]cn1: 0.0
F/C(=N\c1cncnn1)c1c[nH]cn1: 1.2

C13H16ClN3S (±0.8 kcal/mol)

Clc1nc(C#C[C@H]2CNC[C@@H]3CCCC[C@H]32)ns1: 0.0
CNNc1ccc(C#C[C@]2(C)SCC[C@H]2Cl)nc1: 25.6

C6H10O2 (±0.18 kcal/mol)

C1C[C@H]2OCO[C@H]2C1: 0.0
C1C[C@H]2OCO[C@@H]2C1: 17.8

C6H8ClF3O (±0.5 kcal/mol)

FC(F)(F)O[C@H]1CC[C@H](Cl)C1: 0.0
FC(F)(F)C[C@H]1C[C@H](Cl)CO1: 7.3
FC(F)[C@H]1[C@@H](F)COC[C@@H]1Cl: 20.3

C11H12O2S (±0.6 kcal/mol)

CC(=O)CSC(=O)Cc1ccccc1: 0.0
CC(=O)CC(=O)SCc1ccccc1: 1.0
Cc1ccc(CSC(=O)CC=O)cc1: 6.0
Cc1ccc(CC(=S)OCC=O)cc1: 20.2
S=C(C[C@H]1CO1)OCc1ccccc1: 43.7

C11H18S (±0.2 kcal/mol)

C=C[C@@H](C[C@@H](C=C)C1CC1)SC: 0.0
C=C[C@H](C[C@@H](C=C)C1CC1)SC: 0.1

C15H22ClN3O2 (±0.3 kcal/mol)

CC[C@H]1C[C@H]2C[C@@H](Cl)CC[C@@]2(NC(=O)Nc2ccoc2)N1: 0.0
CC[C@H]1C[C@@H]2C[C@H](Cl)CC[C@]2(NC(=O)Nc2ccoc2)N1: 0.1
CC[C@H]1C[C@H]2C[C@@H](Cl)CC[C@]2(NC(=O)Nc2ccoc2)N1: 0.4
CC[C@H]1C[C@H]2C[C@H](Cl)CC[C@]2(NC(=O)Nc2ccoc2)N1: 1.4